# Proton affinities of COC(=O)c1cccc(C2CC2)c1C#N, computed (isolated molecules, 298.15 K, ±3 kJ/mol)

ion formed: atom; proton affinity (kJ/mol)
- COC(=[OH+])c1cccc(C2CC2)c1C#N: O; 858.6
- COC(=O)c1cccc(C2CC2)c1C#[NH+]: N; 857.5
- C[OH+]C(=O)c1cccc(C2CC2)c1C#N: O; 778.9